**Bond strengths of NS(=O)(=O)CCO, computed (isolated molecules, 298.15 K, ±1.8 kJ/mol)**

bond	radicals formed	bond dissociation enthalpy (kJ/mol)
C-S	N[S](=O)=O + [CH2]CO	323
N-S	[NH2] (amino radical) + O=[S](=O)CCO	328
C-C	[CH2]S(N)(=O)=O + [CH2]O	382
C-H	NS(=O)(=O)C[CH]O + [H] (hydrogen atom)	391
C-O	[CH2]CS(N)(=O)=O + [OH] (hydroxyl radical)	398
C-H	NS(=O)(=O)[CH]CO + [H] (hydrogen atom)	428
N-H	[NH]S(=O)(=O)CCO + [H] (hydrogen atom)	445
O-H	NS(=O)(=O)CC[O] + [H] (hydrogen atom)	451